**Weakest bonds (computed, isolated molecules, 298.15 K, machine-learned potential, ±2 kJ/mol)**

| molecule | weakest bond | bond dissociation enthalpy (kJ/mol) |
| --- | --- | --- |
| CC(=O)CC(=O)OOC(C)=O | O-O | 153 |